# Enthalpies of isomers, computed (isolated molecules, 298.15 K, ±0.9 kJ/mol)

## C7H6O4

| isomer | relative enthalpy (kJ/mol) |
| --- | --- |
| C#C[C@H]1C[C@@H](C(=O)O)OC1=O | 4.5 |
| C#C[C@H]1C[C@H](C(=O)O)OC1=O | 0.0 |

## C9H15NO2

| isomer | relative enthalpy (kJ/mol) |
| --- | --- |
| C=C(C)COC(=O)/C=C\N(C)C | 22.8 |
| C=C(C)COC(=O)/C=C/N(C)C | 0.0 |

## C11H12N2S

| isomer | relative enthalpy (kJ/mol) |
| --- | --- |
| C/N=C(/Cc1ccc(C#N)cc1)SC | 0.3 |
| C/N=C(\Cc1ccc(C#N)cc1)SC | 0.0 |

## C7H14O4S

| isomer | relative enthalpy (kJ/mol) |
| --- | --- |
| CS(=O)(=O)[C@H]1CCO[C@@H](O)CC1 | 5.4 |
| CS(=O)(=O)[C@H]1CCO[C@H](O)CC1 | 0.0 |